**Computed reaction energies (isolated molecules, 298.15 K, ±3 kJ/mol)**

reaction,type,ΔH (kJ/mol),ΔG (kJ/mol)
CSC1CC(Cl)CC1C#N + Cl (hydrogen chloride) -> CSC1CCCC1C#N + ClCl (chlorine),reverse of the chlorination of a saturated carbon,126.1,122.9
CSC1CCCC1C(N)=O -> CSC1CCCC1C#N + O (water),reverse of the addition of water to the C≡N bond,79.4,31.5